# Reaction enthalpies from bond strengths, computed (gas phase, 298.15 K, bond dissociation enthalpies in kJ/mol, ±2 kJ/mol)

NCC1CCN(Cl)C(=O)C1 + hydrogen bromide, Br -> NCC1CCN(Br)C(=O)C1 + hydrogen chloride, Cl
Broken: N-Cl in NCC1CCN(Cl)C(=O)C1 265, Br-H in hydrogen bromide, Br 365
Formed: N-Br in NCC1CCN(Br)C(=O)C1 226, Cl-H in hydrogen chloride, Cl 431
ΔH = 630 - 657 = -27 kJ/mol

O=C(O)N1CCC(F)C1 + hydrogen chloride, Cl -> FC1CCN(Cl)C1 + formic acid, O=CO
Broken: N-C in O=C(O)N1CCC(F)C1 401, Cl-H in hydrogen chloride, Cl 431
Formed: N-Cl in FC1CCN(Cl)C1 228, C-H in formic acid, O=CO 412
ΔH = 832 - 640 = 192 kJ/mol

FC(Cl)C1CO1 + hydrogen chloride, Cl -> chlorooxirane, ClC1CO1 + FCCl
Broken: C-C in FC(Cl)C1CO1 402, Cl-H in hydrogen chloride, Cl 431
Formed: C-Cl in chlorooxirane, ClC1CO1 373, C-H in FCCl 414
ΔH = 833 - 787 = 46 kJ/mol

COC(=O)C1CC([N+](=O)[O-])OC1=O + chlorine, ClCl -> O=C1OC([N+](=O)[O-])CC1Cl + COC(=O)Cl
Broken: C-C in COC(=O)C1CC([N+](=O)[O-])OC1=O 364, Cl-Cl in chlorine, ClCl 242
Formed: C-Cl in O=C1OC([N+](=O)[O-])CC1Cl 313, C-Cl in COC(=O)Cl 360
ΔH = 606 - 673 = -67 kJ/mol

C=CCC(CO)CO + chlorine, ClCl -> hydrogen chloride, Cl + C=CCC(CO)C(O)Cl
Broken: H-C in C=CCC(CO)CO 401, Cl-Cl in chlorine, ClCl 242
Formed: H-Cl in hydrogen chloride, Cl 431, C-Cl in C=CCC(CO)C(O)Cl 358
ΔH = 643 - 789 = -146 kJ/mol